Calculated positions (Å) and forces (eV/Å, ±0.009), distorted molecules. Atoms in the order of the SMILES, hydrogens last

## OCC/C=C\[C@H]1C[C@@H]1c1ccc(C(F)(F)F)cc1

Energy above the relaxed shape: 0.334 eV

atom x y z Fx Fy Fz
O1 -0.515 -2.505 -1.870 -0.015 0.004 -0.011
C2 -0.128 -1.817 -3.048 -0.020 0.030 0.007
C3 0.961 -0.784 -2.767 -0.018 0.008 -0.027
C4 2.203 -1.446 -2.256 0.058 -0.028 0.010
C5 2.555 -1.581 -0.970 -0.227 -0.065 -0.275
C6 1.810 -1.045 0.200 -0.091 -0.624 -1.163
C7 2.537 -0.163 1.106 -1.545 -0.755 5.540
C8 1.452 0.408 0.312 -0.437 0.648 -1.105
C9 0.131 0.817 0.866 0.116 0.048 0.181
C10 0.044 1.904 1.739 0.030 -0.006 0.006
C11 -1.179 2.307 2.253 -0.012 0.015 0.005
C12 -2.334 1.619 1.896 0.004 0.012 0.001
C13 -3.664 2.077 2.412 -0.015 0.017 -0.015
F14 -3.564 2.660 3.612 0.006 0.004 0.007
F15 -4.231 2.979 1.593 0.014 -0.010 0.008
F16 -4.533 1.068 2.530 -0.008 -0.014 0.000
C17 -2.266 0.538 1.026 -0.014 0.020 0.012
C18 -1.036 0.139 0.515 0.052 -0.052 -0.044
H19 0.276 -2.920 -1.515 0.018 -0.015 0.007
H20 -1.026 -1.323 -3.415 0.013 -0.006 0.004
H21 0.206 -2.523 -3.814 0.010 -0.011 -0.006
H22 0.573 -0.070 -2.044 0.003 0.000 0.004
H23 1.178 -0.245 -3.692 -0.008 -0.013 0.007
H24 2.844 -1.905 -3.002 0.006 0.009 -0.019
H25 3.458 -2.139 -0.748 -0.003 0.012 0.026
H26 1.078 -1.719 0.630 0.136 0.023 0.155
H27 2.263 -0.316 2.252 0.686 0.352 -2.417
H28 3.538 0.095 1.008 1.497 0.420 -0.675
H29 1.832 1.041 -0.481 -0.229 -0.015 -0.222
H30 0.947 2.427 2.025 -0.016 -0.005 -0.002
H31 -1.238 3.142 2.937 0.002 -0.007 -0.009
H32 -3.165 0.003 0.757 0.004 -0.006 -0.004
H33 -0.984 -0.709 -0.157 -0.001 0.011 0.013

## C/C=C/N(C)CCC

Energy above the relaxed shape: 0.342 eV

atom x y z Fx Fy Fz
C1 -2.047 2.148 -1.943 -2.168 -0.200 1.840
C2 -1.658 1.462 -0.665 1.107 0.166 0.391
C3 -0.348 1.198 -0.380 -2.896 -0.483 1.583
N4 0.118 0.652 0.826 0.763 0.585 -1.258
C5 -0.836 0.268 1.834 0.047 0.847 -0.277
C6 1.275 -0.211 0.643 -1.485 -1.408 1.417
C7 0.936 -1.616 0.073 1.946 0.576 0.824
C8 2.219 -2.439 -0.048 -0.564 -0.812 -1.184
H9 -2.483 3.135 -1.761 0.035 -0.038 0.115
H10 -2.839 1.568 -2.410 0.070 -0.020 -0.407
H11 -1.246 2.289 -2.572 1.787 0.070 -1.518
H12 -2.441 1.262 0.074 0.317 0.012 -0.349
H13 0.365 1.405 -1.115 1.247 0.221 -0.817
H14 -0.294 -0.116 2.694 -0.016 0.203 0.160
H15 -1.433 1.172 2.087 0.320 -0.731 0.090
H16 -1.495 -0.514 1.487 -0.525 -0.334 -0.142
H17 1.994 0.257 0.033 0.807 0.738 -0.841
H18 1.705 -0.326 1.644 0.224 -0.155 -0.144
H19 0.501 -1.512 -0.884 -0.682 0.130 -1.024
H20 0.269 -2.132 0.725 -0.706 -0.257 0.451
H21 2.036 -3.459 -0.443 -0.101 0.553 0.184
H22 2.933 -1.995 -0.728 0.121 0.321 -0.265
H23 2.732 -2.576 0.867 0.354 0.016 1.172

## C=C(Br)/C=C\P(C)C

Energy above the relaxed shape: 3.715 eV

atom x y z Fx Fy Fz
C1 0.462 1.406 2.228 4.223 -5.055 7.810
C2 0.130 0.137 2.372 -5.442 -0.925 -5.387
Br3 0.442 -1.230 3.433 1.574 -1.650 2.714
C4 -1.084 -0.507 1.365 -0.752 1.797 1.289
C5 -1.236 -0.166 0.069 3.903 0.385 2.688
P6 -0.117 0.621 -1.059 3.088 0.661 1.652
C7 -0.579 -0.201 -2.506 -2.868 4.267 -3.870
C8 1.531 -0.481 -0.768 1.031 8.435 -1.721
H9 0.250 1.981 1.512 -1.927 4.397 -5.312
H10 1.249 1.589 3.014 -0.707 0.962 -1.087
H11 -2.057 -0.969 1.849 2.447 0.821 -0.429
H12 -2.064 -0.361 -0.427 -4.139 -1.350 -1.819
H13 -1.619 0.253 -2.858 1.535 -1.153 0.992
H14 -0.026 0.213 -3.373 0.352 -0.569 0.574
H15 -0.639 -1.206 -2.538 -0.051 -3.385 0.018
H16 1.944 -0.059 0.099 0.339 -0.381 1.708
H17 2.255 -0.087 -1.540 -1.011 -1.243 0.247
H18 1.124 -1.348 -0.792 -1.591 -6.013 -0.066

## OC(O)c1ccccc1

Energy above the relaxed shape: 0.288 eV

atom x y z Fx Fy Fz
O1 1.785 -1.951 0.130 -0.282 0.256 -0.021
C2 1.718 -0.562 0.411 0.203 -0.179 -0.560
O3 2.025 -0.316 1.763 -0.838 -0.101 -0.072
C4 0.324 -0.048 -0.027 1.815 0.238 1.270
C5 -0.017 1.247 0.367 -1.315 -0.535 -0.685
C6 -1.284 1.775 0.007 2.506 -2.406 0.189
C7 -2.117 0.979 -0.704 -1.823 -1.101 -1.462
C8 -1.746 -0.323 -1.103 -1.598 -0.110 -0.647
C9 -0.529 -0.850 -0.753 0.199 -0.502 -0.676
H10 2.656 -2.275 0.377 -0.057 0.239 0.033
H11 2.514 -0.044 -0.151 -0.326 -0.071 0.202
H12 1.253 -0.638 2.258 0.460 0.177 -0.053
H13 0.655 1.806 0.966 0.526 0.452 0.357
H14 -1.532 2.713 0.301 -0.796 2.600 0.746
H15 -3.119 1.320 -1.029 0.745 -0.066 0.356
H16 -2.470 -0.931 -1.707 0.813 0.707 0.679
H17 -0.197 -1.830 -1.108 -0.233 0.403 0.346